Reaction thermochemistry, calculated (gas phase, 298.15 K, ±0.7 kcal/mol)

| reaction | type | heat of reaction (kcal/mol) |
| --- | --- | --- |
| N#CC1CC(C#N)C(=O)O1 + O ⇌ N#CC1CC(C(N)=O)C(=O)O1 | addition of water to the C≡N bond | -25.9 |
| N#CC1CC(C#N)C(=O)O1 + ClCl ⇌ N#CC1CC(Cl)(C#N)C(=O)O1 + Cl | chlorination of a saturated carbon | -21.2 |
| CC(=O)NCN(C)C(=O)CC(C)(C)C + C ⇌ CC + CN(CNC=O)C(=O)CC(C)(C)C | exchange of groups with methane | 9.2 |
| CC(=O)NCN(C)C(=O)CC(C)(C)C + ClCl ⇌ CC(=O)NCN(C)C(=O)C(Cl)C(C)(C)C + Cl | chlorination of a saturated carbon | -27.1 |
| CN(C)C1C=CC=CC1=O + BrBr ⇌ CN(C)C1C(=O)C=CC(Br)C1Br | addition of bromine to the C=C bond | -22.6 |
| CN(C)C1C=CC=CC1=O + Br ⇌ CN(C)C1C(=O)C=CCC1Br | addition of hydrogen bromide to the C=C bond | -13.0 |